Calculated bond lengths and angles (gas phase, atoms numbered as in the SMILES, hydrogens last)

CC(=O)Nc1ncc2c(n1)CCCC2:

{"bond": "C1-C2", "length_angstrom": 1.499}
{"bond": "C2=O3", "length_angstrom": 1.214}
{"bond": "C2-N4", "length_angstrom": 1.387}
{"bond": "N4-C5", "length_angstrom": 1.383}
{"bond": "C5:N6", "length_angstrom": 1.341}
{"bond": "N6:C7", "length_angstrom": 1.326}
{"bond": "C7:C8", "length_angstrom": 1.393}
{"bond": "C8:C9", "length_angstrom": 1.392}
{"bond": "C9:N10", "length_angstrom": 1.341}
{"bond": "C9-C11", "length_angstrom": 1.502}
{"bond": "C11-C12", "length_angstrom": 1.523}
{"bond": "C12-C13", "length_angstrom": 1.524}
{"bond": "C13-C14", "length_angstrom": 1.524}
{"bond": "N10:C5", "length_angstrom": 1.325}
{"bond": "C14-C8", "length_angstrom": 1.506}

{"angle": "C1-C2-O3", "value_degrees": 122.5}
{"angle": "C1-C2-N4", "value_degrees": 119.6}
{"angle": "O3-C2-N4", "value_degrees": 117.8}
{"angle": "C2-N4-C5", "value_degrees": 133.1}
{"angle": "N4-C5-N6", "value_degrees": 113.1}
{"angle": "N4-C5-N10", "value_degrees": 120.2}
{"angle": "N6-C5-N10", "value_degrees": 126.7}
{"angle": "C5-N6-C7", "value_degrees": 115.3}
{"angle": "N6-C7-C8", "value_degrees": 123.9}
{"angle": "C7-C8-C9", "value_degrees": 115.3}
{"angle": "C7-C8-C14", "value_degrees": 122.1}
{"angle": "C9-C8-C14", "value_degrees": 122.6}
{"angle": "C8-C9-N10", "value_degrees": 122.1}
{"angle": "C8-C9-C11", "value_degrees": 121.7}

CC(C)[C@@H]1CCC[C@H]1C:

{"bond": "C1-C2", "length_angstrom": 1.525}
{"bond": "C2-C3", "length_angstrom": 1.525}
{"bond": "C2-C4", "length_angstrom": 1.528}
{"bond": "C4-C5", "length_angstrom": 1.536}
{"bond": "C5-C6", "length_angstrom": 1.524}
{"bond": "C6-C7", "length_angstrom": 1.527}
{"bond": "C7-C8", "length_angstrom": 1.542}
{"bond": "C8-C9", "length_angstrom": 1.524}
{"bond": "C8-C4", "length_angstrom": 1.555}

{"angle": "C1-C2-C3", "value_degrees": 109.8}
{"angle": "C1-C2-C4", "value_degrees": 111.7}
{"angle": "C3-C2-C4", "value_degrees": 111.4}
{"angle": "C2-C4-C5", "value_degrees": 114.0}
{"angle": "C2-C4-C8", "value_degrees": 114.0}
{"angle": "C5-C4-C8", "value_degrees": 105.2}
{"angle": "C4-C5-C6", "value_degrees": 104.0}
{"angle": "C5-C6-C7", "value_degrees": 102.2}
{"angle": "C6-C7-C8", "value_degrees": 104.5}
{"angle": "C7-C8-C9", "value_degrees": 111.6}
{"angle": "C7-C8-C4", "value_degrees": 105.5}
{"angle": "C9-C8-C4", "value_degrees": 112.0}